## Vibrations, computed (gas phase, harmonic)

### CC(=O)/C=C/C(=O)CC1CC1, C9H12O2

Frequencies (harmonic, cm-1): 40, 41, 79, 88, 131, 149, 156, 177, 221, 346, 367, 415, 463, 483, 573, 595, 644, 776, 804, 826, 836, 856, 865, 918, 970, 1008, 1019, 1023, 1050, 1053, 1077, 1133, 1145, 1200, 1201, 1232, 1260, 1272, 1284, 1312, 1363, 1401, 1436, 1463, 1477, 1478, 1488, 1522, 1670, 1739, 1740, 3023, 3050, 3062, 3121, 3143, 3148, 3170, 3183, 3185, 3188, 3230, 3243
Zero-point energy: 5.183 eV
Entropy at 298.15 K (vibrations below 60 cm^-1 counted as 60): 457.4 J/(mol K)
Rotational constants (GHz): 2.623, 0.431, 0.383

### CC(=O)/C=C\C(=O)CC1CC1, C9H12O2

Frequencies (harmonic, cm-1): 25, 46, 67, 82, 98, 134, 189, 219, 266, 334, 359, 403, 421, 488, 586, 605, 727, 749, 779, 792, 818, 853, 902, 916, 970, 983, 1002, 1008, 1052, 1056, 1076, 1098, 1134, 1160, 1188, 1201, 1231, 1240, 1265, 1343, 1393, 1422, 1438, 1459, 1466, 1477, 1484, 1522, 1659, 1752, 1763, 3012, 3042, 3050, 3127, 3142, 3147, 3159, 3168, 3180, 3184, 3229, 3243
Zero-point energy: 5.169 eV
Entropy at 298.15 K (vibrations below 60 cm^-1 counted as 60): 457.3 J/(mol K)
Rotational constants (GHz): 2.816, 0.497, 0.466

### OCOCc1ccc(Cl)cc1, C8H9ClO2

Frequencies (harmonic, cm-1): 19, 41, 79, 164, 179, 269, 311, 356, 366, 385, 414, 466, 543, 590, 641, 674, 733, 818, 846, 853, 945, 968, 986, 1006, 1037, 1056, 1086, 1119, 1123, 1144, 1195, 1237, 1270, 1306, 1318, 1343, 1395, 1397, 1438, 1452, 1507, 1530, 1532, 1624, 1648, 3052, 3056, 3112, 3114, 3183, 3187, 3212, 3213, 3834
Zero-point energy: 4.301 eV
Entropy at 298.15 K (vibrations below 60 cm^-1 counted as 60): 424.9 J/(mol K)
Rotational constants (GHz): 2.550, 0.414, 0.398

### CC(=O)[C@@H](O)C(=O)OCCO, C6H10O5

Frequencies (harmonic, cm-1): 11, 62, 89, 103, 116, 153, 174, 237, 267, 307, 358, 370, 434, 444, 510, 532, 555, 597, 679, 764, 850, 868, 898, 941, 1005, 1036, 1055, 1107, 1134, 1142, 1208, 1249, 1261, 1304, 1327, 1331, 1396, 1402, 1422, 1444, 1459, 1473, 1480, 1491, 1507, 1770, 1789, 3044, 3050, 3054, 3086, 3103, 3131, 3163, 3176, 3724, 3774
Zero-point energy: 4.551 eV
Entropy at 298.15 K (vibrations below 60 cm^-1 counted as 60): 453.5 J/(mol K)
Rotational constants (GHz): 1.744, 0.811, 0.618

### CC/C=C\c1ncc(F)nc1Cc1ncc(/C=C/OCC)nn1, C16H18FN5O

Frequencies (harmonic, cm-1): 17, 23, 30, 42, 48, 57, 68, 73, 90, 110, 142, 168, 189, 204, 227, 231, 237, 243, 295, 311, 329, 340, 344, 358, 415, 446, 457, 472, 484, 527, 534, 550, 596, 644, 659, 669, 707, 732, 744, 776, 802, 810, 826, 828, 851, 869, 878, 887, 909, 920, 944, 964, 972, 1001, 1024, 1040, 1056, 1072, 1096, 1097, 1126, 1134, 1143, 1170, 1189, 1192, 1230, 1252, 1267, 1286, 1287, 1303, 1311, 1323, 1328, 1340, 1351, 1363, 1382, 1403, 1405, 1411, 1437, 1449, 1460, 1473, 1485, 1495, 1497, 1505, 1510, 1510, 1528, 1542, 1597, 1607, 1612, 1690, 1699, 3025, 3033, 3036, 3056, 3066, 3071, 3098, 3115, 3120, 3120, 3136, 3137, 3143, 3164, 3167, 3198, 3201, 3216
Zero-point energy: 8.854 eV
Entropy at 298.15 K (vibrations below 60 cm^-1 counted as 60): 654.4 J/(mol K)
Rotational constants (GHz): 0.540, 0.118, 0.110